Computed deprotonation enthalpies of Oc1ccc(F)s1 (gas phase, 298.15 K, ±0.019 eV):

| ion formed | atom | deprotonation enthalpy (eV) |
| --- | --- | --- |
| [O-]c1ccc(F)s1 | O | 14.453 |